Electron affinities of radicals, calculated (isolated molecules, 298.15 K, from a machine-learned potential, ±0.5 kcal/mol)

radical                            anion                               electron affinity (kcal/mol)
COc1ccc(C2COC(=O)[C]2S(C)=O)cc1    COc1ccc(C2COC(=O)[C-]2S(C)=O)cc1    62.0
[CH2]S(=O)C1C(=O)OCC1c1ccc(OC)cc1  [CH2-]S(=O)C1C(=O)OCC1c1ccc(OC)cc1  52.6
[NH]CNC(=O)CC1CC1                  [NH-]CNC(=O)CC1CC1                  33.4
NC[N]C(=O)CC1CC1                   NC[N-]C(=O)CC1CC1                   65.5
NCNC(=O)[CH]C1CC1                  NCNC(=O)[CH-]C1CC1                  33.6